## Bond lengths and angles, computed (gas phase, atoms numbered as in the SMILES, hydrogens last)

### CC(=O)N[C@H]1CC[C@H](CN)C1

| bond | length (Å) |
| --- | --- |
| C1-C2 | 1.510 |
| C2=O3 | 1.220 |
| C2-N4 | 1.357 |
| N4-C5 | 1.452 |
| C5-C6 | 1.542 |
| C6-C7 | 1.529 |
| C7-C8 | 1.529 |
| C8-C9 | 1.515 |
| C9-N10 | 1.463 |
| C8-C11 | 1.528 |
| C11-C5 | 1.545 |
| C1-H12 | 1.088 |
| C1-H13 | 1.087 |
| C1-H14 | 1.088 |
| N4-H15 | 1.003 |
| C5-H16 | 1.088 |
| C6-H17 | 1.093 |
| C6-H18 | 1.088 |
| C7-H19 | 1.089 |
| C7-H20 | 1.095 |
| C8-H21 | 1.095 |
| C9-H22 | 1.099 |
| C9-H23 | 1.091 |
| N10-H24 | 1.012 |
| N10-H25 | 1.011 |
| C11-H26 | 1.088 |
| C11-H27 | 1.093 |

| angle | value (degrees) |
| --- | --- |
| C1-C2-O3 | 122.1 |
| C1-C2-N4 | 115.9 |
| O3-C2-N4 | 122.0 |
| C2-N4-C5 | 121.4 |
| N4-C5-C6 | 110.5 |
| N4-C5-C11 | 113.4 |
| C6-C5-C11 | 105.3 |
| C5-C6-C7 | 105.2 |
| C6-C7-C8 | 103.0 |
| C7-C8-C9 | 114.7 |
| C7-C8-C11 | 101.9 |
| C9-C8-C11 | 113.8 |
| C8-C9-N10 | 110.8 |
| C8-C11-C5 | 105.5 |

### CC(=O)N[C@H]1CC[C@@H](CN)C1

| bond | length (Å) |
| --- | --- |
| C1-C2 | 1.511 |
| C2=O3 | 1.222 |
| C2-N4 | 1.352 |
| N4-C5 | 1.451 |
| C5-C6 | 1.530 |
| C6-C7 | 1.530 |
| C7-C8 | 1.546 |
| C8-C9 | 1.525 |
| C9-N10 | 1.472 |
| C8-C11 | 1.549 |
| C11-C5 | 1.529 |
| C1-H12 | 1.088 |
| C1-H13 | 1.088 |
| C1-H14 | 1.088 |
| N4-H15 | 1.012 |
| C5-H16 | 1.088 |
| C6-H17 | 1.088 |
| C6-H18 | 1.092 |
| C7-H19 | 1.092 |
| C7-H20 | 1.089 |
| C8-H21 | 1.092 |
| C9-H22 | 1.095 |
| C9-H23 | 1.091 |
| N10-H24 | 1.012 |
| N10-H25 | 1.011 |
| C11-H26 | 1.090 |
| C11-H27 | 1.089 |

| angle | value (degrees) |
| --- | --- |
| C1-C2-O3 | 121.7 |
| C1-C2-N4 | 115.5 |
| O3-C2-N4 | 122.8 |
| C2-N4-C5 | 121.6 |
| N4-C5-C6 | 111.5 |
| N4-C5-C11 | 109.3 |
| C6-C5-C11 | 102.6 |
| C5-C6-C7 | 103.0 |
| C6-C7-C8 | 105.1 |
| C7-C8-C9 | 113.8 |
| C7-C8-C11 | 105.2 |
| C9-C8-C11 | 113.3 |
| C8-C9-N10 | 112.2 |
| C8-C11-C5 | 106.1 |

### O=C(c1ncsn1)[C@H](CCc1cnncc1C(F)F)c1ncn[nH]1

| bond | length (Å) |
| --- | --- |
| O1=C2 | 1.210 |
| C2-C3 | 1.498 |
| C3:N4 | 1.363 |
| N4:C5 | 1.307 |
| C5:S6 | 1.709 |
| S6:N7 | 1.635 |
| C2-C8 | 1.514 |
| C8-C9 | 1.550 |
| C9-C10 | 1.532 |
| C10-C11 | 1.505 |
| C11:C12 | 1.400 |
| C12:N13 | 1.325 |
| N13:N14 | 1.335 |
| N14:C15 | 1.328 |
| C15:C16 | 1.398 |
| C16-C17 | 1.505 |
| C17-F18 | 1.357 |
| C17-F19 | 1.365 |
| C8-C20 | 1.491 |
| C20:N21 | 1.325 |
| N21:C22 | 1.362 |
| C22:N23 | 1.318 |
| N23:N24 | 1.351 |
| N7:C3 | 1.320 |
| C16:C11 | 1.382 |
| N24:C20 | 1.341 |
| C5-H25 | 1.079 |
| C8-H26 | 1.090 |
| C9-H27 | 1.090 |
| C9-H28 | 1.092 |
| C10-H29 | 1.091 |
| C10-H30 | 1.088 |
| C12-H31 | 1.084 |
| C15-H32 | 1.080 |
| C17-H33 | 1.089 |
| C22-H34 | 1.075 |
| N24-H35 | 1.006 |

| angle | value (degrees) |
| --- | --- |
| O1-C2-C3 | 120.8 |
| O1-C2-C8 | 123.9 |
| C3-C2-C8 | 115.2 |
| C2-C3-N4 | 121.1 |
| C2-C3-N7 | 119.3 |
| N4-C3-N7 | 119.6 |
| C3-N4-C5 | 107.6 |
| N4-C5-S6 | 112.7 |
| C5-S6-N7 | 92.3 |
| S6-N7-C3 | 107.8 |
| C2-C8-C9 | 107.7 |
| C2-C8-C20 | 113.8 |
| C9-C8-C20 | 111.3 |
| C8-C9-C10 | 112.6 |